Isomers (computed, isolated molecules, 298.15 K)

C8H14OS (±0.2 kcal/mol)

isomer: ΔH relative to the lowest isomer listed (kcal/mol)
C=CCC[C@H](C=C)[S@](C)=O: 0.0
C=CCC[C@H](C=C)[S@@](C)=O: 0.7

C12H8O2 (±0.6 kcal/mol)

O=Cc1ccc2cccc(C=O)c2c1: 0.0
C#Cc1ccc2cc(C(C)=O)oc2c1: 40.7
C#Cc1cc2ccc(C(C)=O)cc2o1: 41.7
C#Cc1ccc(Oc2ccccc2)o1: 63.5

C8H10O2S (±0.2 kcal/mol)

CC#CCC(=O)/C=C(\O)SC: 0.0
CC#CCC(=O)/C=C(/O)SC: 13.7

C13H14O3 (±0.3 kcal/mol)

CC(=O)[C@H]1C(=O)OC[C@@H]1Cc1ccccc1: 0.0
CC(=O)[C@H]1C(=O)OC[C@H]1Cc1ccccc1: 1.0

C13H22N2O2S (±0.8 kcal/mol)

CS(=O)(=O)c1c[nH]c(CCC[C@H]2CC[C@H](N)C2)c1: 0.0
CC(=O)[C@H]1CC[C@]23COCC[C@@H]2NCSC[C@]13N: 3.6

C12H13NO3 (±0.3 kcal/mol)

N#Cc1ccc(C[C@H](O)[C@@H](O)[C@H]2CO2)cc1: 0.0
N#Cc1ccc(C[C@H](O)[C@@H](O)[C@@H]2CO2)cc1: 0.5
N#Cc1ccc(C[C@H](O)[C@H](O)[C@@H]2CO2)cc1: 1.2
N#Cc1ccc(C[C@H](O)[C@H](O)[C@H]2CO2)cc1: 1.3

C6H10BrNO (±0.19 kcal/mol)

NC(=O)[C@H]1CCC[C@@H]1Br: 0.0
NC(=O)[C@H]1CCC[C@H]1Br: 1.6

C11H15NO (±0.6 kcal/mol)

C=C(C)[C@](N)(O)Cc1ccccc1: 0.0
C=CC[C@](N)(O)c1ccc(C)cc1: 0.3
CC(C)C/C(O)=C/c1ccncc1: 1.5
NCC/C(O)=C/Cc1ccccc1: 2.4
C/C(=C\c1ccc(N)cc1)CCO: 2.6
C/C(=C\CCO)c1ccc(N)cc1: 3.3
C=CCC[C@](N)(O)c1ccccc1: 3.5
C=C[C@](N)(O)CCc1ccccc1: 4.3
N[C@](O)(Cc1ccccc1)C1CC1: 7.0
CN(C)/C=C(\O)Cc1ccccc1: 12.8
COC/C(C)=C/c1ccc(N)cc1: 13.4
COC/C=C(/C)c1ccc(N)cc1: 14.2